## Computed conformers (isolated molecules, atoms numbered as in the SMILES, hydrogens last, ±0.1 kcal/mol)

### C#C[C@@H](C(=O)c1ccncc1)S(=O)(=O)[C@H]1CNC[C@@H](C)C[C@@H]1OC

conformer,shape,relative energy (kcal/mol)
1,C2-C3-C4-O5 -127°; C3-C4-C6-C7 13°; C2-C3-S12-O13 -147°; C3-S12-C15-C16 -54°; C21-C22-O23-C24 94°,0.00
2,C2-C3-C4-O5 -152°; C3-C4-C6-C7 30°; C2-C3-S12-O13 45°; C3-S12-C15-C16 151°; C21-C22-O23-C24 91°,1.34
3,C2-C3-C4-O5 -151°; C3-C4-C6-C7 -152°; C2-C3-S12-O13 44°; C3-S12-C15-C16 154°; C21-C22-O23-C24 82°,1.98
4,C2-C3-C4-O5 -132°; C3-C4-C6-C7 6°; C2-C3-S12-O13 65°; C3-S12-C15-C16 -56°; C21-C22-O23-C24 157°,2.35
5,C2-C3-C4-O5 92°; C3-C4-C6-C7 -168°; C2-C3-S12-O13 -40°; C3-S12-C15-C16 171°; C21-C22-O23-C24 85°,2.44

### C#C[C@@H](C(=O)c1ccncc1)S(=O)(=O)[C@H]1CNC[C@@H](C)C[C@H]1OC

conformer,shape,relative energy (kcal/mol)
1,C2-C3-C4-O5 41°; C3-C4-C6-C7 -20°; C2-C3-S12-O13 -170°; C3-S12-C15-C16 109°; C21-C22-O23-C24 -81°,0.00
2,C2-C3-C4-O5 -148°; C3-C4-C6-C7 27°; C2-C3-S12-O13 -81°; C3-S12-C15-C16 150°; C21-C22-O23-C24 -140°,0.37
3,C2-C3-C4-O5 -145°; C3-C4-C6-C7 24°; C2-C3-S12-O13 65°; C3-S12-C15-C16 165°; C21-C22-O23-C24 -92°,1.19
4,C2-C3-C4-O5 28°; C3-C4-C6-C7 174°; C2-C3-S12-O13 165°; C3-S12-C15-C16 56°; C21-C22-O23-C24 -92°,2.17

### C#C[C@@H](C(C)(C)C)[C@]1(C(=O)OC)CCNC[C@H]1C

conformer,shape,relative energy (kcal/mol)
1,C2-C3-C4-C5 -61°; C2-C3-C8-C9 -86°; C3-C8-C9-O10 -111°; C8-C9-O11-C12 179°; C3 on C8 axial; C9 on C8 equatorial; C18 on C17 axial,0.00
2,C2-C3-C4-C5 -61°; C2-C3-C8-C9 -80°; C3-C8-C9-O10 71°; C8-C9-O11-C12 -179°; C3 on C8 axial; C9 on C8 equatorial; C18 on C17 axial,1.75
3,C2-C3-C4-C5 48°; C2-C3-C8-C9 47°; C3-C8-C9-O10 65°; C8-C9-O11-C12 173°; C3 on C8 equatorial; C9 on C8 axial; C18 on C17 equatorial,2.39
4,C2-C3-C4-C5 78°; C2-C3-C8-C9 62°; C3-C8-C9-O10 -140°; C8-C9-O11-C12 180°; C3 on C8 equatorial; C9 on C8 axial; C18 on C17 equatorial,2.80
5,C2-C3-C4-C5 -43°; C2-C3-C8-C9 65°; C3-C8-C9-O10 53°; C8-C9-O11-C12 178°; C3 on C8 equatorial; C9 on C8 axial; C18 on C17 equatorial,3.04